**Bond dissociation enthalpies of CC(C)CC(C(=O)NCN(C)C)N(C)C, calculated (isolated molecules, 298.15 K, from a machine-learned potential, ±3 kJ/mol)**

{"bond": "C-C", "radicals_formed": "[CH3] + C[CH]CC(C(=O)NCN(C)C)N(C)C", "bond_dissociation_enthalpy_kj_per_mol": 369.8}
{"bond": "C-C", "radicals_formed": "C[CH]C + [CH2]C(C(=O)NCN(C)C)N(C)C", "bond_dissociation_enthalpy_kj_per_mol": 361.5}
{"bond": "C-C", "radicals_formed": "[CH2]C(C)C + CN(C)[CH]C(=O)NCN(C)C", "bond_dissociation_enthalpy_kj_per_mol": 323.1}
{"bond": "C-C", "radicals_formed": "CC(C)C[CH]N(C)C + CN(C)CN[C]=O", "bond_dissociation_enthalpy_kj_per_mol": 332.2}
{"bond": "C-N", "radicals_formed": "CC(C)CC([C]=O)N(C)C + CN(C)C[NH]", "bond_dissociation_enthalpy_kj_per_mol": 404.3}
{"bond": "C-N", "radicals_formed": "CC(C)CC(C([NH])=O)N(C)C + [CH2]N(C)C", "bond_dissociation_enthalpy_kj_per_mol": 387.1}
{"bond": "C-N", "radicals_formed": "[CH2]NC(=O)C(CC(C)C)N(C)C + C[N]C", "bond_dissociation_enthalpy_kj_per_mol": 312.6}
{"bond": "C-N", "radicals_formed": "C[N]CNC(=O)C(CC(C)C)N(C)C + [CH3]", "bond_dissociation_enthalpy_kj_per_mol": 328.6}
{"bond": "C-N", "radicals_formed": "CC(C)C[CH]C(=O)NCN(C)C + C[N]C", "bond_dissociation_enthalpy_kj_per_mol": 307.2}
{"bond": "C-N", "radicals_formed": "C[N]C(CC(C)C)C(=O)NCN(C)C + [CH3]", "bond_dissociation_enthalpy_kj_per_mol": 327.4}
{"bond": "C-H", "radicals_formed": "[CH2]C(C)CC(C(=O)NCN(C)C)N(C)C + [H]", "bond_dissociation_enthalpy_kj_per_mol": 423.4}
{"bond": "C-H", "radicals_formed": "C[C](C)CC(C(=O)NCN(C)C)N(C)C + [H]", "bond_dissociation_enthalpy_kj_per_mol": 402.6}
{"bond": "C-H", "radicals_formed": "CC(C)[CH]C(C(=O)NCN(C)C)N(C)C + [H]", "bond_dissociation_enthalpy_kj_per_mol": 408.2}
{"bond": "C-H", "radicals_formed": "CC(C)C[C](C(=O)NCN(C)C)N(C)C + [H]", "bond_dissociation_enthalpy_kj_per_mol": 368.1}
{"bond": "N-H", "radicals_formed": "CC(C)CC(C(=O)[N]CN(C)C)N(C)C + [H]", "bond_dissociation_enthalpy_kj_per_mol": 458.1}
{"bond": "C-H", "radicals_formed": "CC(C)CC(C(=O)N[CH]N(C)C)N(C)C + [H]", "bond_dissociation_enthalpy_kj_per_mol": 384.0}
{"bond": "C-H", "radicals_formed": "[CH2]N(C)CNC(=O)C(CC(C)C)N(C)C + [H]", "bond_dissociation_enthalpy_kj_per_mol": 386.4}
{"bond": "C-H", "radicals_formed": "[CH2]N(C)C(CC(C)C)C(=O)NCN(C)C + [H]", "bond_dissociation_enthalpy_kj_per_mol": 383.9}